Conformers, computed (gas phase, atoms numbered as in the SMILES, hydrogens last, machine-learned potential, ±0.004 eV)

**FC(F)(F)[C@H]1C[C@H]1OCc1cccc2ncccc12**

conformer	shape	relative energy (eV)
1	F1-C2-C5-C6 87°; C6-C7-O8-C9 152°; C7-O8-C9-C10 58°; O8-C9-C10-C11 -118°	0.000
2	F1-C2-C5-C6 -151°; C6-C7-O8-C9 158°; C7-O8-C9-C10 64°; O8-C9-C10-C11 -118°	0.003
3	F1-C2-C5-C6 97°; C6-C7-O8-C9 -93°; C7-O8-C9-C10 65°; O8-C9-C10-C11 -120°	0.018
4	F1-C2-C5-C6 99°; C6-C7-O8-C9 -77°; C7-O8-C9-C10 -61°; O8-C9-C10-C11 121°	0.027
5	F1-C2-C5-C6 -143°; C6-C7-O8-C9 165°; C7-O8-C9-C10 168°; O8-C9-C10-C11 -109°	0.043

**FC(F)(F)[C@H]1C[C@H]2[C@H]3CCN[C@@H](CCC4CCCC4)[C@H]3C[C@H]21**

conformer	shape	relative energy (eV)
1	F1-C2-C5-C6 -164°; N11-C12-C13-C14 -179°; C12-C13-C14-C15 178°; C13-C14-C15-C16 177°; C7 on C8 equatorial; C13 on C12 equatorial; C21 on C20 axial	0.000
2	F1-C2-C5-C6 76°; N11-C12-C13-C14 -62°; C12-C13-C14-C15 -56°; C13-C14-C15-C16 -177°; C7 on C8 equatorial; C13 on C12 equatorial; C21 on C20 axial	0.009
3	F1-C2-C5-C6 76°; N11-C12-C13-C14 -176°; C12-C13-C14-C15 59°; C13-C14-C15-C16 58°; C7 on C8 equatorial; C13 on C12 equatorial; C21 on C20 axial	0.023
4	F1-C2-C5-C6 77°; N11-C12-C13-C14 -65°; C12-C13-C14-C15 -179°; C13-C14-C15-C16 180°; C7 on C8 equatorial; C13 on C12 equatorial; C21 on C20 axial	0.027
5	F1-C2-C5-C6 -165°; N11-C12-C13-C14 -178°; C12-C13-C14-C15 -174°; C13-C14-C15-C16 -54°; C7 on C8 equatorial; C13 on C12 equatorial; C21 on C20 axial	0.055

**FC(F)(F)[C@H]1C[C@H]2CC[C@H]3CCCCC[C@H]3[C@H]2C1**

conformer	shape	relative energy (eV)
1	F1-C2-C5-C6 -58°; C6 on C7 equatorial; C11 on C10 axial; C15 on C16 equatorial; C18 on C17 axial	0.000
2	F1-C2-C5-C6 -59°	0.027
3	F1-C2-C5-C6 62°; C6 on C7 equatorial; C11 on C10 axial; C15 on C16 equatorial; C18 on C17 axial	0.089
4	F1-C2-C5-C6 61°	0.112

**FC(F)(F)[C@H]1C[C@H]2CC[C@H]3CCCCC[C@@H]3[C@@H]2C1**

conformer	shape	relative energy (eV)
1	F1-C2-C5-C6 176°	0.000
2	F1-C2-C5-C6 177°	0.094
3	F1-C2-C5-C6 176°	0.103

**FC(F)(F)[C@H]1C[C@@H]2CCC[C@@H]2C1**

conformer	shape	relative energy (eV)
1	F1-C2-C5-C6 61°	0.000
2	F1-C2-C5-C6 -59°	0.060
3	F1-C2-C5-C6 -58°	0.080

**FC(F)(F)[C@@H]1C[C@@H]2CCC[C@@H]2C1**

conformer	shape	relative energy (eV)
1	F1-C2-C5-C6 58°	0.000
2	F1-C2-C5-C6 -61°	0.060